# Conformers, computed (gas phase, atoms numbered as in the SMILES, hydrogens last, machine-learned potential, ±0.004 eV)

## C=Cc1cc(C(=O)O)cc(C(F)(F)F)c1

{"conformer": "1", "shape": "C1-C2-C3-C4 6°; C4-C5-C6-O7 0°; C5-C6-O8-H20 180°; C9-C10-C11-F12 -86°", "relative_energy_ev": 0.000}
{"conformer": "2", "shape": "C1-C2-C3-C4 173°; C4-C5-C6-O7 2°; C5-C6-O8-H20 180°; C9-C10-C11-F12 -35°", "relative_energy_ev": 0.000}
{"conformer": "3", "shape": "C1-C2-C3-C4 175°; C4-C5-C6-O7 21°; C5-C6-O8-H20 7°; C9-C10-C11-F12 -153°", "relative_energy_ev": 0.275}
{"conformer": "4", "shape": "C1-C2-C3-C4 -12°; C4-C5-C6-O7 19°; C5-C6-O8-H20 7°; C9-C10-C11-F12 -31°", "relative_energy_ev": 0.277}

## C=Cc1cc(C(=O)OC)cc(S(C)(=O)=O)c1

{"conformer": "1", "shape": "C1-C2-C3-C4 172°; C4-C5-C6-O7 0°; C5-C6-O8-C9 180°; C10-C11-S12-C13 87°", "relative_energy_ev": 0.000}
{"conformer": "2", "shape": "C1-C2-C3-C4 10°; C4-C5-C6-O7 0°; C5-C6-O8-C9 -180°; C10-C11-S12-C13 -89°", "relative_energy_ev": 0.003}
{"conformer": "3", "shape": "C1-C2-C3-C4 178°; C4-C5-C6-O7 177°; C5-C6-O8-C9 -180°; C10-C11-S12-C13 82°", "relative_energy_ev": 0.017}
{"conformer": "4", "shape": "C1-C2-C3-C4 8°; C4-C5-C6-O7 -176°; C5-C6-O8-C9 -180°; C10-C11-S12-C13 -83°", "relative_energy_ev": 0.022}